Electron affinities of radicals, computed (isolated molecules, 298.15 K, ±0.4 kcal/mol)

radical: anion; electron affinity (kcal/mol)
[O]B(O)C1CO1: [O-]B(O)C1CO1; 73.9